**Enthalpies of isomers of C6H10F3NO3S (calculated, isolated molecules, 298.15 K, machine-learned potential, ±0.2 kcal/mol)**

isomer,enthalpy above the lowest of these (kcal/mol)
CO/C(COC(F)(F)F)=N/C[S@](C)=O,0.0
CO/C(COC(F)(F)F)=N\C[S@](C)=O,6.5